Bond lengths and angles of C=C(CC#N)CO/C=C/C(C)C (computed, gas phase, atoms numbered as in the SMILES, hydrogens last)

| bond | length (Å) |
| --- | --- |
| C1=C2 | 1.331 |
| C2-C3 | 1.509 |
| C3-C4 | 1.460 |
| C4#N5 | 1.156 |
| C2-C6 | 1.496 |
| C6-O7 | 1.419 |
| O7-C8 | 1.361 |
| C8=C9 | 1.334 |
| C9-C10 | 1.501 |
| C10-C11 | 1.527 |
| C10-C12 | 1.527 |
| C1-H13 | 1.081 |
| C1-H14 | 1.081 |
| C3-H15 | 1.090 |
| C3-H16 | 1.092 |
| C6-H17 | 1.097 |
| C6-H18 | 1.092 |
| C8-H19 | 1.082 |
| C9-H20 | 1.084 |
| C10-H21 | 1.094 |
| C11-H22 | 1.092 |
| C11-H23 | 1.089 |
| C11-H24 | 1.090 |
| C12-H25 | 1.092 |
| C12-H26 | 1.090 |
| C12-H27 | 1.089 |

| angle | value (degrees) |
| --- | --- |
| C1-C2-C3 | 124.0 |
| C1-C2-C6 | 121.8 |
| C3-C2-C6 | 114.1 |
| C2-C3-C4 | 113.5 |
| C3-C4-N5 | 179.1 |
| C2-C6-O7 | 108.0 |
| C6-O7-C8 | 115.8 |
| O7-C8-C9 | 127.9 |
| C8-C9-C10 | 122.1 |
| C9-C10-C11 | 110.7 |
| C9-C10-C12 | 110.8 |
| C11-C10-C12 | 110.4 |